Calculated positions (Å), a relaxed molecule. Atoms in the order of the SMILES, hydrogens last

## CP(C)NC(=O)N[N+](=O)[O-]

Double bonds: C5=O6, N8=O9

atom x y z
C1 -0.989 1.617 1.505
P2 -1.559 0.773 -0.012
C3 -0.839 1.880 -1.275
N4 -0.470 -0.584 -0.079
C5 0.874 -0.548 0.005
O6 1.576 0.431 0.132
N7 1.568 -1.789 -0.054
N8 1.110 -3.066 -0.239
O9 -0.094 -3.252 -0.327
O10 1.973 -3.920 -0.294
H11 -1.572 2.533 1.610
H12 0.070 1.859 1.469
H13 -1.198 0.987 2.368
H14 -1.414 2.806 -1.264
H15 0.209 2.097 -1.084
H16 -0.951 1.427 -2.259
H17 -0.868 -1.507 -0.183
H18 2.575 -1.743 -0.018